Reaction enthalpies from bond strengths, calculated (gas phase, 298.15 K, bond dissociation enthalpies in kJ/mol, from a machine-learned potential, ±2 kJ/mol):

CC(C)CC(C)(O)C#N + hydrogen peroxide, OO → 2-propanol, CC(C)O + CC(O)(C#N)CO; broken C-C in CC(C)CC(C)(O)C#N 369.2, O-O in hydrogen peroxide, OO 209.5; formed C-O in 2-propanol, CC(C)O 398.9, C-O in CC(O)(C#N)CO 410.6; ΔH 578.7 - 809.5 = -230.8 kJ/mol